## Geometry (calculated, isolated molecules, Å, at the energy minimum)

### CC(=O)[C@H]1C(=O)N[C@@H]1Oc1ccccc1, C11H11NO3

Rotational constants (GHz): 1.170, 0.375, 0.309

26
CC(=O)[C@H]1C(=O)N[C@@H]1Oc1ccccc1
C -2.8868 -0.1773 -0.6650
C 1.2482 -0.7061 -0.4618
N 2.6872 -0.7128 -0.5663
C 1.3991 0.0689 0.8670
O 0.3452 -1.6481 2.1261
H 1.0487 1.0988 0.8047
C -1.5102 -0.3771 -0.5529
H -1.1210 -0.9358 0.2859
H 0.7933 -1.6916 -0.3749
C 0.9488 -0.5974 2.1442
O 3.9177 0.2531 1.2008
H 0.7974 1.0709 3.4531
C -3.4218 0.5319 -1.7292
C 1.3273 0.1185 3.4065
O 0.6914 0.0195 -1.5256
H 3.3083 -1.1363 -1.2353
C -2.5687 1.0512 -2.7017
H -2.9720 1.6071 -3.5362
C -0.6736 0.1457 -1.5344
H -0.5231 1.2559 -3.3521
C -1.2003 0.8610 -2.6089
H -4.4888 0.6813 -1.8035
C 2.9229 -0.0513 0.6055
H 1.0730 -0.4875 4.2699
H -3.5370 -0.5857 0.0957
H 2.3946 0.3434 3.3883

### CC(=O)[C@H]1C(=O)N[C@@H]1c1ccc(Cl)cc1, C11H10ClNO2

Rotational constants (GHz): 1.274, 0.238, 0.218

25
CC(=O)[C@H]1C(=O)N[C@@H]1c1ccc(Cl)cc1
H 2.8680 -0.3151 2.9758
H 1.9981 0.5999 4.2474
H 0.1144 -2.9797 -0.1169
C -0.8560 -0.1121 -0.8273
H 0.6969 -0.8118 -2.1328
H -1.1449 -0.9528 1.1249
C -0.3502 -0.8234 0.3917
H -0.1325 0.4416 -4.1042
H 2.5203 1.3911 2.7400
O 2.5615 -2.2082 1.1188
C -1.9985 0.6794 -0.7338
C 0.8326 0.1097 2.5305
C 2.1374 0.4691 3.1793
C 1.5356 -1.6605 0.8202
Cl -2.3680 2.1554 -4.4194
H -2.5281 0.7437 0.2080
C -0.6454 0.5055 -3.1562
H 1.4346 0.5186 0.4966
H -3.3551 1.9985 -1.7651
C 0.9247 -0.2576 1.0667
C -0.1855 -0.1919 -2.0464
O -0.2216 0.0795 3.1248
C -2.4682 1.3865 -1.8342
N 0.4149 -2.0560 0.1499
C -1.7851 1.2905 -3.0384

### CC(=O)[C@H]1C(=O)N[C@H]1c1ccc(F)cc1, C11H10FNO2

Rotational constants (GHz): 1.166, 0.382, 0.348

25
CC(=O)[C@H]1C(=O)N[C@H]1c1ccc(F)cc1
O 1.9534 0.9785 1.6341
H -0.3955 -3.0206 -0.8135
H 0.0347 -0.8339 3.2406
C 1.1956 0.0357 1.6838
C 0.8553 -1.1482 -0.6343
C 0.0175 0.0390 -1.0163
F -2.1713 3.3647 -2.0149
H 0.4005 3.2328 -2.1424
H 1.7333 1.2217 -1.5391
C -1.3698 0.0271 -0.9088
C -0.0776 2.3274 -1.8003
N 0.1259 -2.3590 -0.2620
C 1.4686 -1.1773 0.8158
H 1.6221 -1.3248 -1.3888
H -1.8727 -0.8631 -0.5573
H -0.9091 -0.1535 1.9285
H -0.1195 0.9449 3.0918
H 2.5389 -1.3713 0.8105
C -1.4565 2.2781 -1.6857
C -2.1205 1.1495 -1.2473
C 0.6541 1.1973 -1.4653
C 0.6370 -2.4557 1.0048
C -0.0271 0.0088 2.5508
H -3.1977 1.1544 -1.1745
O 0.4806 -3.2527 1.8898